A relaxed molecule: calculated positions (Å); atoms in the order of the SMILES, hydrogens last

**CC(=O)[C@@H]1CCC=C[C@@H]1c1ccc(Cl)cc1**

C1: at (-0.801, 2.469, -0.251)
C2: at (-0.012, 1.734, -1.302)
O3: at (0.887, 2.273, -1.912)
C4: at (-0.329, 0.271, -1.575)
C5: at (-1.725, -0.188, -1.168)
C6: at (-1.975, -1.601, -1.684)
C7: at (-0.806, -2.507, -1.434)
C8: at (0.405, -2.070, -1.086)
C9: at (0.759, -0.619, -0.919)
C10: at (1.020, -0.261, 0.531)
C11: at (1.996, 0.688, 0.846)
C12: at (2.222, 1.080, 2.159)
C13: at (1.464, 0.512, 3.175)
Cl14: at (1.736, 0.993, 4.816)
C15: at (0.499, -0.445, 2.894)
C16: at (0.286, -0.827, 1.574)
H17: at (-0.798, 1.906, 0.683)
H18: at (-0.367, 3.452, -0.097)
H19: at (-1.840, 2.570, -0.566)
H20: at (-0.217, 0.144, -2.655)
H21: at (-1.818, -0.171, -0.080)
H22: at (-2.481, 0.490, -1.564)
H23: at (-2.183, -1.572, -2.759)
H24: at (-2.870, -2.020, -1.219)
H25: at (-0.966, -3.572, -1.554)
H26: at (1.198, -2.785, -0.897)
H27: at (1.686, -0.424, -1.464)
H28: at (2.578, 1.136, 0.052)
H29: at (2.977, 1.815, 2.397)
H30: at (-0.071, -0.885, 3.698)
H31: at (-0.452, -1.586, 1.357)

Double bonds: C2=O3, C7=C8
Aromatic bonds: C10:C11, C10:C16, C11:C12, C12:C13, C13:C15, C15:C16

Angles: C1–C2–O3 122°, C1–C2–C4 119°, O3–C2–C4 119°, C2–C4–C5 116°, C2–C4–C9 109°, C5–C4–C9 111°, C4–C5–C6 110°, C5–C6–C7 112°, C6–C7–C8 124°, C7–C8–C9 124°, C4–C9–C8 110°, C4–C9–C10 113°, C8–C9–C10 112°, C9–C10–C11 120°, C9–C10–C16 122°, C11–C10–C16 118°, C10–C11–C12 121°, C11–C12–C13 119°, C12–C13–Cl14 120°, C12–C13–C15 121°, Cl14–C13–C15 120°, C13–C15–C16 119°, C10–C16–C15 121°